Bond lengths and angles of O=C(NC1CCCC1)c1[nH]ccc1/C=N\O (calculated, gas phase, atoms numbered as in the SMILES, hydrogens last)

bond     length (Å)
O1=C2    1.229
C2-N3    1.345
N3-C4    1.456
C4-C5    1.524
C5-C6    1.538
C6-C7    1.549
C7-C8    1.538
C2-C9    1.481
C9:N10   1.362
N10:C11  1.358
C11:C12  1.374
C12:C13  1.424
C13-C14  1.464
C14=N15  1.279
N15-O16  1.411
C8-C4    1.528
C13:C9   1.392

angle       value (degrees)
O1-C2-N3    123.6
O1-C2-C9    119.1
N3-C2-C9    117.3
C2-N3-C4    120.7
N3-C4-C5    108.8
N3-C4-C8    110.6
C5-C4-C8    102.3
C4-C5-C6    104.3
C5-C6-C7    105.4
C6-C7-C8    105.8
C7-C8-C4    104.3
C2-C9-N10   114.8
C2-C9-C13   137.4
N10-C9-C13  107.3